Computed electron affinities of radicals (isolated molecules, 298.15 K, machine-learned potential, ±3 kJ/mol):

radical: anion; electron affinity (kJ/mol)
- [NH]C(O)(Cc1ccc(C(F)(F)F)cc1)C1CC1: [NH-]C(O)(Cc1ccc(C(F)(F)F)cc1)C1CC1; 194.1
- NC([O])(Cc1ccc(C(F)(F)F)cc1)C1CC1: NC([O-])(Cc1ccc(C(F)(F)F)cc1)C1CC1; 263.7